## Isomers (computed, isolated molecules, 298.15 K)

### C9H17OP (±0.009 eV)

isomer: ΔH relative to the lowest isomer listed (eV)
CP(C)/C=C(\CCO)C1CC1: 0.000
CP(C)/C=C(/CCO)C1CC1: 0.043

### C14H22O (±0.011 eV)

CC(C)(C)[C@H]1CC[C@H](c2ccco2)CC1: 0.000
CC(C)(C)[C@H]1CC[C@@H](c2ccco2)CC1: 0.035

### C14H14BrN3OS (±0.013 eV)

C#C[C@@H]1CCN(C=C)[C@@H](Br)S[C@H]1C(=O)c1ccnnc1: 0.000
C#C[C@@H]1CCN(C=C)[C@H](Br)S[C@H]1C(=O)c1ccnnc1: 0.025
C#C[C@@H]1CCN(C=C)[C@H](Br)S[C@@H]1C(=O)c1ccnnc1: 0.067
C#C[C@@H]1CCN(C=C)[C@@H](Br)S[C@@H]1C(=O)c1ccnnc1: 0.176

### C10H12O6 (±0.011 eV)

COC(=O)OC(=O)[C@@H]1C[C@@H](C=O)C[C@H]1C=O: 0.000
COC(=O)OC(=O)[C@@H]1C[C@H](C=O)C[C@H]1C=O: 0.006
COC(=O)OC(=O)[C@@H]1C[C@@H](C=O)C[C@@H]1C=O: 0.079
COC(=O)OC(=O)[C@@H]1C[C@H](C=O)C[C@@H]1C=O: 0.114

### C15H19N5O2 (±0.014 eV)

CC(=O)c1nc(/C=N/[C@@H]2NC[C@H]3CCCC[C@@H]32)nnc1C=O: 0.000
CC(=O)c1nc(/C=N/[C@@H]2NC[C@@H]3CCCC[C@H]32)nnc1C=O: 0.049
CC(=O)c1nc(/C=N/[C@@H]2NC[C@@H]3CCCC[C@@H]32)nnc1C=O: 0.104
CC(=O)c1nc(/C=N\[C@@H]2NC[C@@H]3CCCC[C@@H]32)nnc1C=O: 0.305

### C3H6ClNO (±0.007 eV)

OC[C@@H]1C[N@@]1Cl: 0.000
OC[C@@H]1C[N@]1Cl: 0.078

### C13H17OP (±0.011 eV)

Cc1ccc(CC(=O)/C=C/P(C)C)cc1: 0.000
Cc1ccc(CC(=O)/C=C\P(C)C)cc1: 0.056

### C11H15FS (±0.02 eV)

CC(C)CSCc1ccc(F)cc1: 0.000
CSc1c(F)cccc1C(C)(C)C: 0.199
CSc1cccc(F)c1C(C)(C)C: 0.394